Calculated forces (±0.009 eV/Å), one bond to hydrogen stretched or pressed. Atoms in the order of the SMILES, hydrogens last

molecule                           bond    relaxed length (Å)  length (Å)  force on H, away from its neighbour (eV/Å)  energy above the relaxed shape (eV)
CP(C)(=O)c1cccc(OC(F)(F)F)c1       C8–H24  1.079               1.404       -4.860                                      1.060
C=C[C@H](OC(=O)C[SiH3])[C@@H]1CO1  C7–H16  1.090               1.415       -4.536                                      0.999
FC/C(=C\c1cccs1)C1CC1              C4–H15  1.083               0.953       6.662                                       0.384